## Enthalpies of homolysis (calculated, gas phase, 298.15 K, machine-learned potential, ±2 kJ/mol)

### C#CCC(C)(C)C(=O)O

bond: radicals formed; enthalpy of homolysis (kJ/mol)
C-C: [C]#C + [CH2]C(C)(C)C(=O)O; 528
C-C: C#C[CH2] + C[C](C)C(=O)O; 288
C-C: C#CC[C](C)C(=O)O + [CH3] (methyl radical); 342
C-C: C#CC[C](C)C + O=[C]O; 378
C-O: C#CCC(C)(C)[C]=O + [OH] (hydroxyl radical); 454
C-H: [C]#CCC(C)(C)C(=O)O + [H] (hydrogen atom); 558
C-H: C#C[CH]C(C)(C)C(=O)O + [H] (hydrogen atom); 378
C-H: C#CCC([CH2])(C)C(=O)O + [H] (hydrogen atom); 430
O-H: C#CCC(C)(C)C([O])=O + [H] (hydrogen atom); 458

### C#CCC(C)N=[N+]=[N-]

C-C: [C]#C + [CH2]C(C)N=[N+]=[N-]; 528
C-C: C#C[CH2] + C[CH]N=[N+]=[N-]; 293
C-C: C#CC[CH]N=[N+]=[N-] + [CH3] (methyl radical); 351
C-N: C#CC[CH]C + [N]=[N+]=[N-]; 308
C-H: [C]#CCC(C)N=[N+]=[N-] + [H] (hydrogen atom); 558
C-H: C#C[CH]C(C)N=[N+]=[N-] + [H] (hydrogen atom); 376
C-H: C#CC[C](C)N=[N+]=[N-] + [H] (hydrogen atom); 381
C-H: C#CCC([CH2])N=[N+]=[N-] + [H] (hydrogen atom); 432

### Oc1csc(Cl)n1

C-O: [OH] (hydroxyl radical) + Clc1n[c]cs1; 483
C-Cl: Oc1cs[c]n1 + [Cl] (chlorine atom); 393
O-H: [O]c1csc(Cl)n1 + [H] (hydrogen atom); 352
C-H: Oc1[c]sc(Cl)n1 + [H] (hydrogen atom); 504

### COC(C)(OC)C(N)=O

C-O: [CH3] (methyl radical) + COC(C)([O])C(N)=O; 349
C-O: C[O] (methoxy radical) + CO[C](C)C(N)=O; 337
C-C: CO[C](OC)C(N)=O + [CH3] (methyl radical); 344
C-C: CO[C](C)OC + N[C]=O; 351
C-N: COC(C)([C]=O)OC + [NH2] (amino radical); 425
C-H: [CH2]OC(C)(OC)C(N)=O + [H] (hydrogen atom); 405
C-H: [CH2]C(OC)(OC)C(N)=O + [H] (hydrogen atom); 433
N-H: COC(C)(OC)C([NH])=O + [H] (hydrogen atom); 483

### CCc1nc(CO)cs1

C-C: [CH3] (methyl radical) + [CH2]c1nc(CO)cs1; 322
C-C: [CH2]C (ethyl radical) + OCc1cs[c]n1; 435
C-C: CCc1n[c]cs1 + [CH2]O; 431
C-O: [CH2]c1csc(CC)n1 + [OH] (hydroxyl radical); 345
C-H: [CH2]Cc1nc(CO)cs1 + [H] (hydrogen atom); 428
C-H: C[CH]c1nc(CO)cs1 + [H] (hydrogen atom); 358
C-H: CCc1nc([CH]O)cs1 + [H] (hydrogen atom); 342
O-H: CCc1nc(C[O])cs1 + [H] (hydrogen atom); 442
C-H: CCc1nc(CO)[c]s1 + [H] (hydrogen atom); 497

### C=CS(=O)(=O)CCCF

C-S: [CH]=C (vinyl radical) + O=[S](=O)CCCF; 336
C-S: C=C[S](=O)=O + [CH2]CCF; 302
C-C: [CH2]S(=O)(=O)C=C + [CH2]CF; 391
C-C: [CH2]CS(=O)(=O)C=C + [CH2]F; 383
C-F: [CH2]CCS(=O)(=O)C=C + [F] (fluorine atom); 474
C-H: [CH]=CS(=O)(=O)CCCF + [H] (hydrogen atom); 465
C-H: C=[C]S(=O)(=O)CCCF + [H] (hydrogen atom); 466
C-H: C=CS(=O)(=O)[CH]CCF + [H] (hydrogen atom); 420
C-H: C=CS(=O)(=O)C[CH]CF + [H] (hydrogen atom); 416
C-H: C=CS(=O)(=O)CC[CH]F + [H] (hydrogen atom); 419